Reaction energies, computed (gas phase, 298.15 K, ±0.6 kcal/mol)

reaction	heat of reaction (kcal/mol)
C=Cn1cnnc1C + O (water) → Cc1nncn1CCO	-8.3
C=Cn1cnnc1C + Cl (hydrogen chloride) → Cc1nncn1C(C)Cl	-14.7
CN1CCN(O)CC1 + ClCl (chlorine) → ON1CCN(CCl)CC1 + Cl (hydrogen chloride)	-33.9
CN1CCN(O)CC1 + ClCl (chlorine) → CN1CCN(O)CC1Cl + Cl (hydrogen chloride)	-34.2
N#CNc1nnno1 + O (water) → NC(=O)Nc1nnno1	-40.3
CCC#CCCl + ClCl (chlorine) → ClCC#CCCCl + Cl (hydrogen chloride)	-27.9
CCC#CCCl + C (methane) → C#CCCl (chloromethylacetylene) + CCC (propane)	7.2
CCC(C)(C)C1CO1 + ClCl (chlorine) → CC(C)(CCCl)C1CO1 + Cl (hydrogen chloride)	-28.3
CCC(C)(C)C1CO1 + ClCl (chlorine) → CCC(C)(C)C1(Cl)CO1 + Cl (hydrogen chloride)	-32.0
ONc1nnsc1CS + ClCl (chlorine) → ONc1nnsc1C(S)Cl + Cl (hydrogen chloride)	-25.5
ONc1nnsc1CS + C (methane) → CS (methanethiol) + Cc1snnc1NO	2.5
CC(CC=O)CN(C)C + C (methane) → C=O (formaldehyde) + CCC(C)CN(C)C	12.3
CC(CC=O)CN(C)C + CN (methylamine) → CN=CCC(C)CN(C)C + O (water)	-3.9
C=Cc1cccnc1S + O[N+](=O)[O-] (nitric acid) → C=Cc1ccc([N+](=O)[O-])nc1S + O (water)	-28.5
C=Cc1cccnc1S + Cl (hydrogen chloride) → Sc1ncccc1CCCl	-13.8